**(GaP)5 clusters (±0.05 eV), computed**

| isomer | shape | neighbours per atom | relative energy (eV) |
| --- | --- | --- | --- |
| A | round | 3.6 | 0.0 |
| B | round | 3.6 | 0.1 |
| C | round | 3.0 | 0.2 |
| D | round | 3.2 | 0.3 |
| E | round | 3.0 | 0.4 |

Isomer A (Å):
P 1.147 3.505 1.437
P -2.560 2.842 1.575
Ga -2.286 3.404 -0.679
Ga 0.869 5.805 -0.074
P 1.167 3.219 -0.763
Ga -1.044 4.621 1.502
Ga -0.541 1.862 0.971
Ga -0.498 4.472 -2.470
P -1.673 5.701 -0.526
P -0.490 1.904 -1.431

Neighbours:
Ga: 4 with 3 P, 1 with 4 P
P: 2 with 3 Ga and 1 P, 1 with 3 Ga, 1 with 3 Ga and 2 P, 1 with 4 Ga

Isomer B (Å):
Ga 0.928 0.908 -1.351
P -0.505 0.630 0.703
P 1.929 1.920 2.835
Ga 3.771 -0.346 1.625
P 1.607 -0.274 2.912
Ga -0.583 1.371 3.380
Ga -0.695 -1.415 2.348
Ga 2.702 1.740 0.416
P 1.266 -0.810 0.719
P 0.441 2.558 1.260

Neighbours:
Ga: 3 with 2 P, 1 with 4 P, 1 with 3 P
P: 3 with 3 Ga and 2 P, 2 with 2 Ga and 2 P

Isomer C (Å):
Ga (2.26, -1.68, -4.28); P (6.00, -1.96, -1.65); P (4.68, -1.13, -4.80); Ga (3.58, -2.32, -2.09); P (6.24, -2.65, -5.19); Ga (4.05, -3.74, -4.67); Ga (4.35, -4.83, -2.15); Ga (7.38, -0.82, -3.61); P (4.92, -0.33, -2.75); P (6.27, -3.54, -3.17)

Neighbours:
Ga: 2 with 1 P, 2 with 3 P, 1 with 2 P
P: 5 with 2 Ga and 2 P

* * *

**(LiF)5 clusters (±0.5 kcal/mol)**

isomer: A, B, C, D, E, F
shape: compact, flat, flat, flat, compact, flat
neighbours per atom: 2.8, 2.6, 2.4, 2.0, 2.4, 2.4
relative energy (kcal/mol): 0, 10, 10, 12, 14, 17

Isomer A (Å):
F 1.549 0.469 -2.296
Li 1.939 1.951 -1.272
F 2.679 1.476 0.296
Li 0.963 1.519 0.851
F 0.257 2.184 -0.651
F 3.279 -1.415 -0.824
Li 0.147 0.437 -1.102
Li 2.669 -0.853 -2.265
F 0.668 -0.223 0.487
Li 2.504 -0.365 0.320

Neighbours:
F: 4 with 3 Li, 1 with 2 Li
Li: 4 with 3 F, 1 with 2 F

Isomer B (Å):
F (1.71, -1.35, 0.81); F (2.12, -0.03, -1.53); Li (0.75, -0.45, -0.36); F (-0.57, 0.30, -1.25); F (4.34, -1.78, 0.52); Li (-1.41, 1.16, -2.48); Li (0.91, 0.78, -2.53); Li (3.06, -2.12, 1.55); F (-0.21, 1.59, -3.58); Li (3.20, -0.91, -0.46)

Neighbours:
F: 3 with 3 Li, 2 with 2 Li
Li: 3 with 3 F, 2 with 2 F

Isomer C (Å):
Li (0.42, 0.14, -0.20); F (1.05, -3.77, -0.64); Li (0.08, -2.33, -0.48); F (0.01, 1.80, 0.02); Li (-1.54, 2.44, 0.11); F (-2.98, 1.54, -0.00); Li (-2.52, -0.06, -0.21); F (-1.10, -1.01, -0.33); Li (2.36, -2.72, -0.53); F (1.60, -1.18, -0.36)

Neighbours:
F: 3 with 2 Li, 2 with 3 Li
Li: 3 with 2 F, 2 with 3 F

* * *

**(NaI)2 clusters (from a machine-learned potential, ±0.05 eV)**

{"isomer": "A", "shape": "flat", "neighbours per atom": "2.0", "relative energy (eV)": "0.0"}
{"isomer": "B", "shape": "straight", "neighbours per atom": "1.5", "relative energy (eV)": "1.1"}

Isomer A (Å):
I -2.857 2.152 -0.427
Na -2.890 -0.741 -0.197
Na -4.722 1.144 -2.408
I -4.759 -1.746 -2.174

Neighbours:
I: 2 with 2 Na
Na: 2 with 2 I

Isomer B (Å):
I (-0.97, 0.84, 0.15); Na (-3.54, 1.52, -0.55); Na (1.70, -0.45, 0.55); I (4.19, -1.53, 0.99)

Neighbours:
I: 1 with 2 Na, 1 with 1 Na
Na: 1 with 1 I, 1 with 2 I

* * *

**(NaK)2 clusters (±0.5 kcal/mol)**

| isomer | shape | neighbours per atom | relative energy (kcal/mol) |
| --- | --- | --- | --- |
| A | flat | 2.5 | 0 |
| B | flat | 2.5 | 3 |
| C | flat | 2.5 | 7 |

Isomer A (Å):
4
K2Na2
Na     -1.207      1.699     -5.090
Na      0.761      0.851      1.271
K       0.940      2.924     -2.050
K      -1.310     -0.426     -1.798

Neighbours:
K: 2 with 1 K and 2 Na
Na: 2 with 2 K

Isomer B (Å):
Na (-1.43, -0.49, -0.46); Na (0.52, -3.18, 0.60); K (2.01, 0.43, -0.06); K (-1.04, 3.36, -1.37)

Neighbours:
K: 1 with 1 K and 2 Na, 1 with 1 K and 1 Na
Na: 1 with 2 K and 1 Na, 1 with 1 K and 1 Na

Isomer C (Å):
Na 2.558 0.657 -0.089
K 6.148 2.317 0.608
Na 4.656 -1.373 1.108
K 1.064 -3.034 0.422

Neighbours:
K: 2 with 2 Na
Na: 2 with 2 K and 1 Na